Electron affinities of radicals, calculated (gas phase, 298.15 K, ±0.5 kcal/mol):

radical: anion; electron affinity (kcal/mol)
- [NH]NC1CCCCN1: [NH-]NC1CCCCN1; 5.7
- N[N]C1CCCCN1: N[N-]C1CCCCN1; 5.3
- NNC1CCCC[N]1: NNC1CCCC[N-]1; 28.7
- [C]#CCNC(=O)C(S)CC(N)=O: [C-]#CCNC(=O)C(S)CC(N)=O; 85.7
- C#CC[N]C(=O)C(S)CC(N)=O: C#CC[N-]C(=O)C(S)CC(N)=O; 83.5
- C#CCNC(=O)[C](S)CC(N)=O: C#CCNC(=O)[C-](S)CC(N)=O; 51.3
- C#CCNC(=O)C([S])CC(N)=O: C#CCNC(=O)C([S-])CC(N)=O; 72.1
- C#CCNC(=O)C(S)[CH]C(N)=O: C#CCNC(=O)C(S)[CH-]C(N)=O; 56.7
- C#CCNC(=O)C(S)CC([NH])=O: C#CCNC(=O)C(S)CC([NH-])=O; 82.8